Calculated electron affinities of radicals (gas phase, 298.15 K, from a machine-learned potential, ±0.4 kcal/mol)

radical	anion	electron affinity (kcal/mol)
CCCC([NH])CN	CCCC([NH-])CN	26.5
CCCC(N)C[NH]	CCCC(N)C[NH-]	22.0
CCCC([NH])CN(C)C	CCCC([NH-])CN(C)C	21.1